Calculated bond dissociation enthalpies (isolated molecules, 298.15 K, ±2 kJ/mol):

C#CCC#CCSC

bond	radicals formed	bond dissociation enthalpy (kJ/mol)
C-C	[C]#C + [CH2]C#CCSC	462.6
C-C	C#C[CH2] + [C]#CCSC	463.2
C-C	[C]#CCC#C + [CH2]SC	487.9
C-S	C#CCC#C[CH2] + C[S]	255.8
C-S	C#CCC#CC[S] + methyl radical, [CH3]	315.0
C-H	[C]#CCC#CCSC + hydrogen atom, [H]	558.8
C-H	C#C[CH]C#CCSC + hydrogen atom, [H]	335.5
C-H	C#CCC#C[CH]SC + hydrogen atom, [H]	351.4
C-H	C#CCC#CCS[CH2] + hydrogen atom, [H]	395.6

C#CCC#CCc1ccccc1

bond	radicals formed	bond dissociation enthalpy (kJ/mol)
C-C	[C]#C + [CH2]C#CCc1ccccc1	461.1
C-C	C#C[CH2] + [C]#CCc1ccccc1	461.1
C-C	[C]#CCC#C + benzyl radical, [CH2]c1ccccc1	467.6
C-C	C#CCC#C[CH2] + phenyl radical, [c]1ccccc1	378.5
C-H	[C]#CCC#CCc1ccccc1 + hydrogen atom, [H]	558.3
C-H	C#C[CH]C#CCc1ccccc1 + hydrogen atom, [H]	335.8
C-H	C#CCC#C[CH]c1ccccc1 + hydrogen atom, [H]	329.1
C-H	C#CCC#CCc1[c]cccc1 + hydrogen atom, [H]	471.9
C-H	C#CCC#CCc1c[c]ccc1 + hydrogen atom, [H]	471.1
C-H	C#CCC#CCc1cc[c]cc1 + hydrogen atom, [H]	472.5